Geometry and vibrations of OC/C=C/OCc1cccs1, C8H10O2S, calculated (isolated molecules, Å, at the energy minimum)

Vibrational wavenumbers, cm⁻¹: 29, 43, 73, 121, 156, 185, 255, 317, 320, 368, 410, 481, 488, 569, 609, 671, 682, 714, 768, 823, 840, 872, 916, 926, 969, 985, 1026, 1047, 1064, 1100, 1144, 1183, 1209, 1240, 1253, 1294, 1315, 1346, 1378, 1386, 1409, 1430, 1482, 1503, 1518, 1581, 1704, 3015, 3036, 3095, 3109, 3190, 3203, 3205, 3226, 3255, 3829
Zero-point energy: 438.8 kJ/mol
Entropy at 298.15 K (vibrations below 60 cm^-1 counted as 60): 438.5 J/(mol K)
Rotational constants (GHz): 1.385, 0.619, 0.519

21
OC/C=C/OCc1cccs1 C8H10O2S
O 0.424 3.238 -0.465
C 1.156 2.397 -1.352
C 0.943 0.949 -1.060
C 0.332 0.163 -1.950
O 0.052 -1.160 -1.858
C 0.438 -1.821 -0.662
C -0.405 -1.449 0.517
C 0.007 -1.201 1.796
C -1.072 -0.929 2.682
C -2.280 -0.972 2.049
S -2.115 -1.348 0.386
H -0.477 2.909 -0.442
H 0.893 2.609 -2.393
H 2.198 2.675 -1.210
H 1.252 0.587 -0.090
H -0.005 0.549 -2.904
H 1.488 -1.616 -0.435
H 0.333 -2.879 -0.894
H 1.047 -1.206 2.090
H -0.954 -0.702 3.729
H -3.256 -0.790 2.466